## Computed torsional energies (isolated molecules, the rest relaxed at each angle, atoms numbered as in the SMILES, hydrogens last, ±0.4 kJ/mol)

### O[C@@H](Cl)CCl

O1-C2-C4-Cl5 angle (degrees)  energy (kJ/mol)
0                             22.4
60                            4.4
120                           22.7
180                           8.6
240                           35.0
300                           0.0

### Fc1ccc([C@@H]2CSCS2)cc1

C4-C5-C6-C7 angle (degrees)  energy (kJ/mol)
0                            5.2
60                           0.0
120                          8.0
180                          5.2
240                          0.0
300                          8.1